Bond dissociation enthalpy by substituent, computed (gas phase, 298.15 K, ±2 kJ/mol)

| substituent | molecule | product | bond dissociation enthalpy (kJ/mol) |
| --- | --- | --- | --- |
| amino | NN1CCC(c2ccccc2)CC1 | NN1C[CH]C(c2ccccc2)CC1 + [H] | 418.8 |
| nitro | O=[N+]([O-])N1CCC(c2ccccc2)CC1 | O=[N+]([O-])N1C[CH]C(c2ccccc2)CC1 + [H] | 419.8 |
| acetyl | CC(=O)N1CCC(c2ccccc2)CC1 | CC(=O)N1C[CH]C(c2ccccc2)CC1 + [H] | 419.9 |
| methoxycarbonyl | COC(=O)N1CCC(c2ccccc2)CC1 | COC(=O)N1C[CH]C(c2ccccc2)CC1 + [H] | 419.9 |
| cyano | N#CN1CCC(c2ccccc2)CC1 | N#CN1C[CH]C(c2ccccc2)CC1 + [H] | 420.9 |